Computed enthalpies of isomers (gas phase, 298.15 K, from a machine-learned potential, ±0.3 kcal/mol)

C13H11F2N5O3S

isomer: ΔH relative to the lowest isomer listed (kcal/mol)
- CNc1ccnc(/C(S)=N/O)c1OC(=O)c1ccc(C(F)F)nn1: 0.0
- CNc1ccnc(/C(S)=N\O)c1OC(=O)c1ccc(C(F)F)nn1: 6.3

C7H8O2

- C=C(/C=C\C=O)C(C)=O: 3.0
- C=C(/C=C/C=O)C(C)=O: 0.0